Bond dissociation enthalpies of C=CN(c1cnc(NC)c(OC)n1)C(F)(F)c1nnc(N(C)C)[nH]1, computed (isolated molecules, 298.15 K, from a machine-learned potential, ±0.03 eV):

bond: radicals formed | bond dissociation enthalpy (eV)
C-O: C=CN(c1cnc(NC)c([O])n1)C(F)(F)c1nnc(N(C)C)[nH]1 + methyl radical, [CH3] | 2.390
C-N: C=C[N]c1cnc(NC)c(OC)n1 + CN(C)c1nnc([C](F)F)[nH]1 | 2.855
C-N: C=CN(c1cnc(NC)c(OC)n1)C(F)(F)c1nnc([N]C)[nH]1 + methyl radical, [CH3] | 3.078
C-N: C=CN(c1cnc([NH])c(OC)n1)C(F)(F)c1nnc(N(C)C)[nH]1 + methyl radical, [CH3] | 3.436
C-N: vinyl radical, [CH]=C + CNc1ncc([N]C(F)(F)c2nnc(N(C)C)[nH]2)nc1OC | 3.470
N-H: C=CN(c1cnc(NC)c(OC)n1)C(F)(F)C1=NN=C(N(C)C)[N]1 + hydrogen atom, [H] | 3.617
C-N: C=C[N]C(F)(F)c1nnc(N(C)C)[nH]1 + CNc1nc[c]nc1OC | 3.708
C-H: [CH2]Nc1ncc(N(C=C)C(F)(F)c2nnc(N(C)C)[nH]2)nc1OC + hydrogen atom, [H] | 3.982
N-H: C=CN(c1cnc([N]C)c(OC)n1)C(F)(F)c1nnc(N(C)C)[nH]1 + hydrogen atom, [H] | 4.081
C-H: [CH2]N(C)c1nnc(C(F)(F)N(C=C)c2cnc(NC)c(OC)n2)[nH]1 + hydrogen atom, [H] | 4.130
C-H: [CH2]Oc1nc(N(C=C)C(F)(F)c2nnc(N(C)C)[nH]2)cnc1NC + hydrogen atom, [H] | 4.316
C-O: C=CN(c1cnc(NC)[c]n1)C(F)(F)c1nnc(N(C)C)[nH]1 + methoxy radical, C[O] | 4.525
C-N: C=CN(c1cnc(NC)c(OC)n1)C(F)(F)c1nn[c][nH]1 + C[N]C | 4.564
C-N: C=CN(c1cn[c]c(OC)n1)C(F)(F)c1nnc(N(C)C)[nH]1 + C[NH] | 4.615
C-F: C=CN([C](F)c1nnc(N(C)C)[nH]1)c1cnc(NC)c(OC)n1 + fluorine atom, [F] | 4.772
C-H: C=[C]N(c1cnc(NC)c(OC)n1)C(F)(F)c1nnc(N(C)C)[nH]1 + hydrogen atom, [H] | 4.800
C-C: C=CN([C](F)F)c1cnc(NC)c(OC)n1 + CN(C)c1nn[c][nH]1 | 4.805
C-H: C=CN(c1[c]nc(NC)c(OC)n1)C(F)(F)c1nnc(N(C)C)[nH]1 + hydrogen atom, [H] | 4.835
C-H: [CH]=CN(c1cnc(NC)c(OC)n1)C(F)(F)c1nnc(N(C)C)[nH]1 + hydrogen atom, [H] | 4.920